Tautomers, computed (gas phase, 298.15 K, ±1.7 kJ/mol)

{"tautomer_a": "NC=CC(C=O)=C(O)O", "tautomer_b": "NC=CC(C=O)C(=O)O", "delta_h_a_to_b_kj_per_mol": -15.1, "delta_g_a_to_b_kj_per_mol": -16.1, "b_at_equilibrium": ">99"}
{"tautomer_a": "N=CCC(C=O)=C(O)O", "tautomer_b": "NC=CC(C=O)C(=O)O", "delta_h_a_to_b_kj_per_mol": -3.2, "delta_g_a_to_b_kj_per_mol": -7.4, "b_at_equilibrium": 95}
{"tautomer_a": "NC=CC(=CO)C(=O)O", "tautomer_b": "NC=CC(C=O)C(=O)O", "delta_h_a_to_b_kj_per_mol": 13.1, "delta_g_a_to_b_kj_per_mol": 13.2, "b_at_equilibrium": "<1"}
{"tautomer_a": "N=CCC(=CO)C(=O)O", "tautomer_b": "NC=CC(C=O)C(=O)O", "delta_h_a_to_b_kj_per_mol": 11.3, "delta_g_a_to_b_kj_per_mol": 10.9, "b_at_equilibrium": 1}